# Bonds broken and formed, calculated (isolated molecules, 298.15 K, bond dissociation enthalpies in kcal/mol, ±0.6 kcal/mol)

CC(C)(C)c1ccc2nc(CN)[nH]c2c1 + ClCl (chlorine) -> CC(C)(C)c1ccc2nc(CN)[nH]c2c1Cl + Cl (hydrogen chloride): ΔH -26.8 kcal/mol
  broken: C-H in CC(C)(C)c1ccc2nc(CN)[nH]c2c1 112.1, Cl-Cl in ClCl (chlorine) 57.8
  formed: C-Cl in CC(C)(C)c1ccc2nc(CN)[nH]c2c1Cl 93.7, H-Cl in Cl (hydrogen chloride) 103.0